Proton affinities (computed, gas phase, 298.15 K, ±0.02 eV)

COC1CCC(=O)O1

| ion formed | atom | proton affinity (eV) |
| --- | --- | --- |
| COC1CCC(=[OH+])O1 | O | 8.815 |
| C[OH+]C1CCC(=O)O1 | O | 8.008 |

CSC1CC(C)C(=O)O1

| ion formed | atom | proton affinity (eV) |
| --- | --- | --- |
| CSC1CC(C)C(=[OH+])O1 | O | 8.851 |
| C[SH+]C1CC(C)C(=O)O1 | S | 8.395 |
| CSC1CC(C)C(=O)[OH+]1 | O | 7.997 |

CSC1CC(C)OC1=O

| ion formed | atom | proton affinity (eV) |
| --- | --- | --- |
| CSC1CC(C)OC1=[OH+] | O | 8.754 |
| C[SH+]C1CC(C)OC1=O | S | 8.572 |
| CSC1CC(C)[OH+]C1=O | O | 8.019 |